## Reaction thermochemistry (computed, gas phase, 298.15 K, from a machine-learned potential, ±2 kJ/mol)

reaction	type	heat of reaction (kJ/mol)	Gibbs energy of reaction (kJ/mol)
SCC=CCS + chlorine (ClCl) -> SCC=CC(S)Cl + hydrogen chloride (Cl)	chlorination of a saturated carbon	-113.0	-112.6
SCC=CCS + water (O) -> OC(CS)CCS	addition of water to the C=C bond	-50.1	-3.0
SCC=CCS + 1,3-butadiene (C=CC=C) -> SCC1CC=CCC1CS	Diels-Alder reaction with 1,3-butadiene	-160.2	-96.9
SCC=CCS + bromine (BrBr) -> SCC(Br)C(Br)CS	addition of bromine to the C=C bond	-124.4	-73.6
SCC=CCS + methane (C) -> CC=CCS + methanethiol (CS)	exchange of groups with methane	14.6	4.1
SCC=CCS + hydrogen chloride (Cl) -> SCCC(Cl)CS	addition of hydrogen chloride to the C=C bond	-65.0	-19.4
SCC=CCS + methane (C) -> C=CCS + CCS	exchange of groups with methane	21.9	12.4
SCC=CCS + hydrogen bromide (Br) -> SCCC(Br)CS	addition of hydrogen bromide to the C=C bond	-73.3	-28.0
BrCC=NCBr + methane (C) -> bromomethane (CBr) + CC=NCBr	exchange of groups with methane	6.6	0.6
BrCC=NCBr + chlorine (ClCl) -> ClC(Br)C=NCBr + hydrogen chloride (Cl)	chlorination of a saturated carbon	-104.5	-101.7
BrCC=NCBr + ammonia (N) -> NCC=NCBr + hydrogen bromide (Br)	exchange of bromine for amino	13.4	14.4
BrCC=NCBr + methane (C) -> C=NCBr + bromoethane (CCBr)	exchange of groups with methane	27.3	19.5
BrCC=NCBr + hydrogen chloride (Cl) -> ClCC=NCBr + hydrogen bromide (Br)	exchange of bromine for chlorine	11.2	10.8
BrCC=NCBr + chlorine (ClCl) -> ClC(Br)N=CCBr + hydrogen chloride (Cl)	chlorination of a saturated carbon	-115.3	-112.2
BrCC=NCBr + hydrogen ([H][H]) -> BrCCNCBr	hydrogenation of the C=N bond	-120.8	-82.3
BrCC=NCBr + ammonia (N) -> NCN=CCBr + hydrogen bromide (Br)	exchange of bromine for amino	1.9	4.3
BrCC=NCC1CC1 + hydrogen ([H][H]) -> CCCCN=CCBr	opening of the three-membered ring with hydrogen	-151.2	-119.7
BrCC=NCC1CC1 + methane (C) -> methylcyclopropane (CC1CC1) + CN=CCBr	exchange of groups with methane	18.6	9.2
BrCC=NCC1CC1 + chlorine (ClCl) -> ClC1CC1CN=CCBr + hydrogen chloride (Cl)	chlorination of a saturated carbon	-117.7	-114.5
BrCC=NCC1CC1 + hydrogen ([H][H]) -> BrCCNCC1CC1	hydrogenation of the C=N bond	-90.4	-52.2
BrCC=NCC1CC1 + hydrogen ([H][H]) -> CC(C)CN=CCBr	opening of the three-membered ring with hydrogen	-158.8	-125.0
BrCC=NCC1CC1 + chlorine (ClCl) -> ClC(Br)C=NCC1CC1 + hydrogen chloride (Cl)	chlorination of a saturated carbon	-107.7	-104.8
BrCC=NCC1CC1 + methane (C) -> bromomethane (CBr) + CC=NCC1CC1	exchange of groups with methane	10.8	4.4
BrCC=NCC1CC1 + hydrogen chloride (Cl) -> ClCC=NCC1CC1 + hydrogen bromide (Br)	exchange of bromine for chlorine	11.3	10.5
C#CCC=NCC(=O)O + chlorine (ClCl) -> C#CC(Cl)C=NCC(=O)O + hydrogen chloride (Cl)	chlorination of a saturated carbon	-100.5	-99.6
C#CCC=NCC(=O)O + methane (C) -> ethylacetylene (C#CCC) + C=NCC(=O)O	exchange of groups with methane	28.3	20.4
C#CCC=NCC(=O)O -> C#CCC=NC + carbon dioxide (O=C=O)	loss of carbon dioxide	-33.2	-78.8
C#CCC=NCC(=O)O + hydrogen ([H][H]) -> C=CCC=NCC(=O)O	hydrogenation of the C#C bond to C=C	-173.1	-136.3
C#CCC=NCC(=O)O + methanol (CO) -> C#CCC=NCC(=O)OC + water (O)	esterification with methanol	-18.4	-14.2
C#CCC=NCC(=O)O + methane (C) -> C#CCC=NCC + formic acid (O=CO)	exchange of groups with methane	28.9	19.7
C#CCC=NCC(=O)O + methylamine (CN) -> C#CCC=NCC(=O)NC + water (O)	condensation of the acid with methylamine	-40.6	-38.2
C#CCC=NCC(=O)O + chlorine (ClCl) -> C#CCC=NC(Cl)C(=O)O + hydrogen chloride (Cl)	chlorination of a saturated carbon	-114.6	-112.8